## Conformers (computed, isolated molecules, atoms numbered as in the SMILES, hydrogens last, ±0.1 kcal/mol)

### CN(C)CC(=O)/C=C(\O)Oc1ccccc1

conformer: shape | ΔE (kcal/mol)
1: C1-N2-C4-C5 -73°; N2-C4-C5-O6 156°; C4-C5-C7-C8 -178°; C7-C8-O9-H26 1°; C7-C8-O10-C11 175°; hydrogen bond O9-H···O6 1.42 Å | 0.00
2: C1-N2-C4-C5 -56°; N2-C4-C5-O6 -31°; C4-C5-C7-C8 178°; C7-C8-O9-H26 0°; C7-C8-O10-C11 -176°; hydrogen bond O9-H···O6 1.44 Å | 2.20
3: C1-N2-C4-C5 70°; N2-C4-C5-O6 10°; C4-C5-C7-C8 -178°; C7-C8-O9-H26 0°; C7-C8-O10-C11 -175°; hydrogen bond O9-H···O6 1.49 Å | 2.41
4: C1-N2-C4-C5 167°; N2-C4-C5-O6 -8°; C4-C5-C7-C8 178°; C7-C8-O9-H26 0°; C7-C8-O10-C11 -174°; hydrogen bond O9-H···O6 1.50 Å | 2.42

### CN(C)CC(=O)/C=C(/O)c1ccc([N+](=O)[O-])cc1

1: C1-N2-C4-C5 -69°; N2-C4-C5-O6 144°; C4-C5-C7-C8 179°; C7-C8-O9-H28 3°; C7-C8-C10-C11 46° | 0.00
2: C1-N2-C4-C5 69°; N2-C4-C5-O6 -143°; C4-C5-C7-C8 178°; C7-C8-O9-H28 -171°; C7-C8-C10-C11 -127° | 0.65
3: C1-N2-C4-C5 -170°; N2-C4-C5-O6 -145°; C4-C5-C7-C8 175°; C7-C8-O9-H28 -172°; C7-C8-C10-C11 -127° | 0.65
4: C1-N2-C4-C5 -65°; N2-C4-C5-O6 1°; C4-C5-C7-C8 180°; C7-C8-O9-H28 179°; C7-C8-C10-C11 -88° | 2.43

### CN(C)CC(=O)/C=C(\O)c1cccs1

1: C1-N2-C4-C5 167°; N2-C4-C5-O6 152°; C4-C5-C7-C8 -178°; C7-C8-O9-H24 0°; C7-C8-C10-C11 179°; hydrogen bond O9-H···O6 1.63 Å | 0.00
2: C1-N2-C4-C5 -166°; N2-C4-C5-O6 -154°; C4-C5-C7-C8 178°; C7-C8-O9-H24 0°; C7-C8-C10-C11 -3°; hydrogen bond O9-H···O6 1.62 Å | 0.27
3: C1-N2-C4-C5 71°; N2-C4-C5-O6 3°; C4-C5-C7-C8 -179°; C7-C8-O9-H24 0°; C7-C8-C10-C11 -179°; hydrogen bond O9-H···O6 1.64 Å | 2.26

### CN(C)CC(=O)/C=C/O

1: C1-N2-C4-C5 -169°; N2-C4-C5-O6 -144°; C4-C5-C7-C8 179°; C7-C8-O9-H20 0° | 0.00
2: C1-N2-C4-C5 176°; N2-C4-C5-O6 129°; C4-C5-C7-C8 2°; C7-C8-O9-H20 1° | 0.29
3: C1-N2-C4-C5 -170°; N2-C4-C5-O6 -144°; C4-C5-C7-C8 178°; C7-C8-O9-H20 180° | 1.02
4: C1-N2-C4-C5 -177°; N2-C4-C5-O6 -129°; C4-C5-C7-C8 -2°; C7-C8-O9-H20 178° | 1.51
5: C1-N2-C4-C5 65°; N2-C4-C5-O6 0°; C4-C5-C7-C8 180°; C7-C8-O9-H20 0° | 1.76